Computed bond lengths and angles (gas phase, atoms numbered as in the SMILES, hydrogens last)

**C[Si](C)(C)Cc1nnc(C(F)(F)F)c(S)n1**

| bond | length (Å) |
| --- | --- |
| C1-Si2 | 1.865 |
| Si2-C3 | 1.862 |
| Si2-C4 | 1.865 |
| Si2-C5 | 1.901 |
| C5-C6 | 1.479 |
| C6:N7 | 1.339 |
| N7:N8 | 1.327 |
| N8:C9 | 1.319 |
| C9-C10 | 1.510 |
| C10-F11 | 1.340 |
| C10-F12 | 1.341 |
| C10-F13 | 1.319 |
| C9:C14 | 1.410 |
| C14-S15 | 1.747 |
| C14:N16 | 1.321 |
| N16:C6 | 1.345 |

| angle | value (degrees) |
| --- | --- |
| C1-Si2-C3 | 110.8 |
| C1-Si2-C4 | 110.6 |
| C1-Si2-C5 | 107.1 |
| C3-Si2-C4 | 110.6 |
| C3-Si2-C5 | 108.8 |
| C4-Si2-C5 | 108.9 |
| Si2-C5-C6 | 112.0 |
| C5-C6-N7 | 117.1 |
| C5-C6-N16 | 117.7 |
| N7-C6-N16 | 125.1 |
| C6-N7-N8 | 118.0 |
| N7-N8-C9 | 119.8 |
| N8-C9-C10 | 116.3 |
| N8-C9-C14 | 121.2 |

**C#CN1[C@@H](B(O)O)[C@@H](S)[C@@]1(OCC)C(C)(C)CCl**

| bond | length (Å) |
| --- | --- |
| C1#C2 | 1.212 |
| C2-N3 | 1.329 |
| N3-C4 | 1.478 |
| C4-B5 | 1.602 |
| B5-O6 | 1.355 |
| B5-O7 | 1.355 |
| C4-C8 | 1.550 |
| C8-S9 | 1.810 |
| C8-C10 | 1.580 |
| C10-O11 | 1.395 |
| O11-C12 | 1.425 |
| C12-C13 | 1.509 |
| C10-C14 | 1.551 |
| C14-C15 | 1.527 |
| C14-C16 | 1.531 |
| C14-C17 | 1.537 |
| C17-Cl18 | 1.792 |
| C10-N3 | 1.478 |

| angle | value (degrees) |
| --- | --- |
| C1-C2-N3 | 176.1 |
| C2-N3-C4 | 127.2 |
| C2-N3-C10 | 132.3 |
| C4-N3-C10 | 96.0 |
| N3-C4-B5 | 116.9 |
| N3-C4-C8 | 86.7 |
| B5-C4-C8 | 122.9 |
| C4-B5-O6 | 120.9 |
| C4-B5-O7 | 122.2 |
| O6-B5-O7 | 116.8 |
| C4-C8-S9 | 120.3 |
| C4-C8-C10 | 89.2 |
| S9-C8-C10 | 124.0 |
| C8-C10-O11 | 115.8 |

**O=C/C=N\Cc1ccco1**

| bond | length (Å) |
| --- | --- |
| O1=C2 | 1.210 |
| C2-C3 | 1.495 |
| C3=N4 | 1.273 |
| N4-C5 | 1.467 |
| C5-C6 | 1.484 |
| C6:C7 | 1.355 |
| C7:C8 | 1.433 |
| C8:C9 | 1.353 |
| C9:O10 | 1.362 |
| O10:C6 | 1.364 |

| angle | value (degrees) |
| --- | --- |
| O1-C2-C3 | 120.1 |
| C2-C3-N4 | 128.7 |
| C3-N4-C5 | 119.9 |
| N4-C5-C6 | 110.5 |
| C5-C6-C7 | 133.5 |
| C5-C6-O10 | 116.3 |
| C7-C6-O10 | 110.2 |
| C6-C7-C8 | 106.4 |
| C7-C8-C9 | 106.0 |
| C8-C9-O10 | 110.6 |
| C9-O10-C6 | 106.8 |